Calculated isomers (gas phase, 298.15 K, ±0.9 kJ/mol)

C10H8BrClO:

isomer                          relative enthalpy (kJ/mol)
O=C[C@@H](Br)/C=C\c1ccc(Cl)cc1  5
O=C[C@@H](Br)/C=C/c1ccc(Cl)cc1  0

C9H13N2OP:

isomer                  relative enthalpy (kJ/mol)
CP(C)C/C(=N/O)c1ccncc1  13
CP(C)C/C(=N\O)c1ccncc1  0

C6H9NO:

isomer                relative enthalpy (kJ/mol)
N/C=C\C=C/[C@@H]1CO1  8
N/C=C/C=C\[C@@H]1CO1  6
N/C=C\C=C\[C@@H]1CO1  2
N/C=C/C=C/[C@@H]1CO1  0

C6H8N2O2:

isomer                  relative enthalpy (kJ/mol)
C=C/C=C(/N)C(=O)C(N)=O  15
C=C/C=C(\N)C(=O)C(N)=O  0